Calculated reaction energies (isolated molecules, 298.15 K, ±0.03 eV)

reaction: type, reaction enthalpy (eV)
COCC=CC(C)(C)C + hydrogen bromide (Br) -> COCCC(Br)C(C)(C)C: addition of hydrogen bromide to the C=C bond, -0.782